**Proton affinities (calculated, gas phase, 298.15 K, from a machine-learned potential, ±2 kJ/mol)**

**N#Cc1ncc(Cl)cn1**

ion formed: atom | proton affinity (kJ/mol)
- N#Cc1ncc(Cl)c[nH+]1: N | 813.5
- [NH+]#Cc1ncc(Cl)cn1: N | 779.7

**CC(C(=O)O)C(F)F**

- CC(C(O)=[OH+])C(F)F: O | 793.5
- CC(C(=O)[OH2+])C(F)F: O | 720.0

**CS(=O)(=O)C1CC(C(=O)O)CO1**

- CS(=O)(=[OH+])C1CC(C(=O)O)CO1: O | 870.7
- CS(=O)(=O)C1CC(C(O)=[OH+])CO1: O | 870.3
- CS(=O)(=O)C1CC(C(=O)O)C[OH+]1: O | 804.3

**C=C(C)C(CC=O)CCC(=O)O**

- C=C(C)C(CC=O)CCC(O)=[OH+]: O | 866.3
- C=C(C)C(CC=[OH+])CCC(=O)O: O | 833.1

**CC(=O)CC(=O)CC(=O)C(=O)O**

- CC(=[OH+])CC(=O)CC(=O)C(=O)O: O | 858.8
- CC(=O)CC(=[OH+])CC(=O)C(=O)O: O | 857.5
- CC(=O)CC(=O)CC(=O)C(O)=[OH+]: O | 833.9
- CC(=O)CC(=O)CC(=[OH+])C(=O)O: O | 805.2